**Computed isomers (gas phase, 298.15 K, ±0.3 kcal/mol)**

C16H22N2O

isomer: enthalpy above the lowest of these (kcal/mol)
Cc1cncc(N[C@@H]2COC[C@@]34CCCC[C@H]3[C@@H]24)c1: 0.0
Cc1cncc(N[C@@H]2COC[C@@]34CCCC[C@H]3[C@H]24)c1: 31.6
Cc1cncc(N[C@@H]2COC[C@]34CCCC[C@@H]3[C@@H]24)c1: 32.3

C15H21N5OS2

NC(=O)c1scnc1/N=N/[C@@H]1CCC[C@]23SCN[C@H]2CCC[C@@H]13: 0.0
NC(=O)c1scnc1/N=N\[C@@H]1CCC[C@@]23SCN[C@@H]2CCC[C@@H]13: 13.2
NC(=O)c1scnc1/N=N/[C@@H]1CCC[C@]23SCN[C@H]2CCC[C@H]13: 0.6
NC(=O)c1scnc1/N=N/[C@@H]1CCC[C@@]23SCN[C@H]2CCC[C@H]13: 20.1